Effects of one substituent, computed (isolated molecules, 298.15 K, machine-learned potential, ±1.9 kJ/mol):

**Bond dissociation enthalpy**

substituent	molecule	product	bond dissociation enthalpy (kJ/mol)
carboxy	NCCCCC(=O)O	NCC[CH]CC(=O)O + [H]	409.3
acetamido	CC(=O)NCCCCN	CC(=O)NC[CH]CCN + [H]	410.7
acetyl	CC(=O)CCCCN	CC(=O)C[CH]CCN + [H]	411.6
amino	NCCCCN	NC[CH]CCN + [H]	412.2
methylsulfonyloxy	CS(=O)(=O)OCCCCN	CS(=O)(=O)OC[CH]CCN + [H]	414.3
cyclopropyl	NCCCCC1CC1	NCC[CH]CC1CC1 + [H]	414.6
vinyl	C=CCCCCN	C=CC[CH]CCN + [H]	414.8
ethynyl	C#CCCCCN	C#CC[CH]CCN + [H]	416.7

substituent	molecule	product	bond dissociation enthalpy (kJ/mol)
nitro	C=C(C)CC(=N)[N+](=O)[O-]	C=C(C)[CH]C(=N)[N+](=O)[O-] + [H]	338.2
H	C=C(C)CC=N	C=C(C)[CH]C=N + [H]	340.9
4-nitrophenyl	C=C(C)CC(=N)c1ccc([N+](=O)[O-])cc1	C=C(C)[CH]C(=N)c1ccc([N+](=O)[O-])cc1 + [H]	355.5
carboxymethyl	C=C(C)CC(=N)CC(=O)O	C=C(C)[CH]C(=N)CC(=O)O + [H]	356.6
hydroxymethyl	C=C(C)CC(=N)CO	C=C(C)[CH]C(=N)CO + [H]	357.8
aminomethyl	C=C(C)CC(=N)CN	C=C(C)[CH]C(=N)CN + [H]	358.1
vinyl	C=CC(=N)CC(=C)C	C=CC(=N)[CH]C(=C)C + [H]	366.6

**Hydrolysis of the C(=O)-O bond with O**

substituent	molecule	product	reaction enthalpy (kJ/mol)
amino	Nc1cccc(C(=O)OCc2ccccc2)c1	Nc1cccc(C(=O)O)c1 + OCc1ccccc1	18.0
methyl	Cc1cccc(C(=O)OCc2ccccc2)c1	Cc1cccc(C(=O)O)c1 + OCc1ccccc1	18.1
ethyl	CCc1cccc(C(=O)OCc2ccccc2)c1	CCc1cccc(C(=O)O)c1 + OCc1ccccc1	18.1
methoxy	COc1cccc(C(=O)OCc2ccccc2)c1	COc1cccc(C(=O)O)c1 + OCc1ccccc1	18.3
hydroxymethyl	O=C(OCc1ccccc1)c1cccc(CO)c1	O=C(O)c1cccc(CO)c1 + OCc1ccccc1	18.5
vinyl	C=Cc1cccc(C(=O)OCc2ccccc2)c1	C=Cc1cccc(C(=O)O)c1 + OCc1ccccc1	18.5
methylthio	CSc1cccc(C(=O)OCc2ccccc2)c1	CSc1cccc(C(=O)O)c1 + OCc1ccccc1	18.6
chloro	O=C(OCc1ccccc1)c1cccc(Cl)c1	O=C(O)c1cccc(Cl)c1 + OCc1ccccc1	19.3